Reaction enthalpies from bond strengths, calculated (isolated molecules, 298.15 K, bond dissociation enthalpies in kcal/mol, ±0.6 kcal/mol)

CC(=O)NC1CCC(C=O)CC1CN + OO (hydrogen peroxide) -> NCC1CC(C=O)CCC1O + CC(=O)NO
Broken: C-N in CC(=O)NC1CCC(C=O)CC1CN 98.8, O-O in OO (hydrogen peroxide) 50.1
Formed: C-O in NCC1CC(C=O)CCC1O 99.3, N-O in CC(=O)NO 70.3
ΔH = 148.9 - 169.6 = -20.7 kcal/mol

CC(=O)NC1CCC(N(C)C)C(C(C)C)C1 + Br (hydrogen bromide) -> CC(=O)Br + CC(C)C1CC(N)CCC1N(C)C
Broken: C-N in CC(=O)NC1CCC(N(C)C)C(C(C)C)C1 97.0, Br-H in Br (hydrogen bromide) 87.2
Formed: C-Br in CC(=O)Br 69.3, N-H in CC(C)C1CC(N)CCC1N(C)C 100.3
ΔH = 184.2 - 169.6 = 14.6 kcal/mol